Calculated deprotonation enthalpy by substituent (isolated molecules, 298.15 K, ±2 kJ/mol)

substituent	molecule	product	deprotonation enthalpy (kJ/mol)
methoxycarbonyl	COC(=O)c1cccc(NC(=O)CC(C)(C)C)c1	COC(=O)c1cccc([N-]C(=O)CC(C)(C)C)c1	1435.1
mercapto	CC(C)(C)CC(=O)Nc1cccc(S)c1	CC(C)(C)CC(=O)[N-]c1cccc(S)c1	1436.4
aminomethyl	CC(C)(C)CC(=O)Nc1cccc(CN)c1	CC(C)(C)CC(=O)[N-]c1cccc(CN)c1	1444.1
H	CC(C)(C)CC(=O)Nc1ccccc1	CC(C)(C)CC(=O)[N-]c1ccccc1	1452.2
methyl	Cc1cccc(NC(=O)CC(C)(C)C)c1	Cc1cccc([N-]C(=O)CC(C)(C)C)c1	1454.4